Reaction energies, computed (gas phase, 298.15 K, ±0.7 kcal/mol)

reaction: heat of reaction (kcal/mol); Gibbs energy of reaction (kcal/mol)
CC(C)(C)C1CCN(Br)C1 + chlorine (ClCl) → CC(C)(C)C1CN(Br)CC1Cl + hydrogen chloride (Cl): -29.9; -29.2
CC(C)(C)C1CCN(Br)C1 + chlorine (ClCl) → CC(C)(CCl)C1CCN(Br)C1 + hydrogen chloride (Cl): -28.5; -27.8
CC(C)(C)C1CCN(Br)C1 + methane (C) → isobutane (CC(C)C) + CC1CCN(Br)C1: 4.1; 1.8
O=C(CCCl)OCC1CCC1 + water (O) → O=C(O)CCCl + hydroxymethylcyclobutane (OCC1CCC1): 4.9; 2.4
O=C(CCCl)OCC1CCC1 + methane (C) → CCCCl + O=COCC1CCC1: 8.7; 6.0
O=C(CCCl)OCC1CCC1 → C=CC(=O)OCC1CCC1 + hydrogen chloride (Cl): 14.1; 3.2
O=C(CCCl)OCC1CCC1 + hydrogen ([H][H]) → CCCCCOC(=O)CCCl: -33.8; -27.1
[N-]=[N+]=NC(=O)C1CCCC(CN)C1 → NCC1CCCC(N=C=O)C1 + nitrogen (N#N): -55.9; -66.7
[N-]=[N+]=NC(=O)C1CCCC(CN)C1 + methane (C) → CC1CCCC(CN)C1 + [N-]=[N+]=NC=O: 10.2; 8.3
[N-]=[N+]=NC(=O)C1CCCC(CN)C1 + chlorine (ClCl) → [N-]=[N+]=NC(=O)C1CCCC(Cl)(CN)C1 + hydrogen chloride (Cl): -34.7; -33.4
[N-]=[N+]=NC(=O)C1CCCC(CN)C1 + methane (C) → CC1CCCC(C(=O)N=[N+]=[N-])C1 + methylamine (CN): 4.2; 2.3
NCNC(=O)CF + chlorine (ClCl) → NCNC(=O)C(F)Cl + hydrogen chloride (Cl): -27.1; -26.5
NCNC(=O)CF + water (O) → NCN + O=C(O)CF: 10.7; 9.8
NCNC(=O)CF + methane (C) → CCF + NCNC=O: 7.0; 5.0
COC1CCCC(SC)C1 + hydrogen peroxide (OO) → COC1CCCC(S(C)=O)C1 + water (O): -52.6; -50.8
COC1CCCC(SC)C1 + chlorine (ClCl) → CSC1CCCC(OCCl)C1 + hydrogen chloride (Cl): -32.7; -31.7
COC1CCCC(SC)C1 + chlorine (ClCl) → COC1CCC(Cl)C(SC)C1 + hydrogen chloride (Cl): -29.8; -29.0
CCC1CCCCC1CC + chlorine (ClCl) → CCC1CCCC(Cl)C1CC + hydrogen chloride (Cl): -32.6; -31.6
CCC1CCCCC1CC + chlorine (ClCl) → CCC1CCC(Cl)CC1CC + hydrogen chloride (Cl): -32.4; -31.8
CCC1CCCCC1CC + methane (C) → ethane (CC) + CCC1CCCCC1C: 1.7; 0.9